Calculated bond lengths and angles (isolated molecules, atoms numbered as in the SMILES, hydrogens last)

**CN(C)C[C@@H](F)O[C@H]1CCCN(CO)CC[C@]1(Cl)CN**

bond: length (Å)
C1-N2: 1.452
N2-C3: 1.449
N2-C4: 1.447
C4-C5: 1.519
C5-F6: 1.398
C5-O7: 1.374
O7-C8: 1.437
C8-C9: 1.534
C9-C10: 1.527
C10-C11: 1.526
C11-N12: 1.467
N12-C13: 1.433
C13-O14: 1.426
N12-C15: 1.458
C15-C16: 1.524
C16-C17: 1.532
C17-Cl18: 1.810
C17-C19: 1.542
C19-N20: 1.452
C17-C8: 1.534

angle: value (degrees)
C1-N2-C3: 111.6
C1-N2-C4: 114.6
C3-N2-C4: 113.4
N2-C4-C5: 116.9
C4-C5-F6: 109.2
C4-C5-O7: 108.4
F6-C5-O7: 109.8
C5-O7-C8: 113.8
O7-C8-C9: 110.6
O7-C8-C17: 108.7
C9-C8-C17: 115.0
C8-C9-C10: 113.6
C9-C10-C11: 116.2
C10-C11-N12: 112.9

**CN(C)C[C@@H](N)OCN(N)[C@H]1C[C@@H](N[C@@H]2SCC[C@H]2Cl)C1**

bond: length (Å)
C1-N2: 1.451
N2-C3: 1.452
N2-C4: 1.454
C4-C5: 1.517
C5-N6: 1.436
C5-O7: 1.433
O7-C8: 1.395
C8-N9: 1.454
N9-N10: 1.425
N9-C11: 1.448
C11-C12: 1.535
C12-C13: 1.542
C13-N14: 1.451
N14-C15: 1.443
C15-S16: 1.852
S16-C17: 1.823
C17-C18: 1.522
C18-C19: 1.517
C19-Cl20: 1.792
C13-C21: 1.538
C21-C11: 1.555
C19-C15: 1.527

angle: value (degrees)
C1-N2-C3: 109.7
C1-N2-C4: 111.0
C3-N2-C4: 110.7
N2-C4-C5: 112.0
C4-C5-N6: 110.5
C4-C5-O7: 106.0
N6-C5-O7: 114.5
C5-O7-C8: 113.9
O7-C8-N9: 111.9
C8-N9-N10: 111.5
C8-N9-C11: 111.9
N10-N9-C11: 110.9
N9-C11-C12: 118.0
N9-C11-C21: 121.9

**CN(C)C[C@@H](N)OCN(N)[C@H]1C[C@@H](N[C@H]2SCC[C@H]2Cl)C1**

bond: length (Å)
C1-N2: 1.452
N2-C3: 1.451
N2-C4: 1.449
C4-C5: 1.528
C5-N6: 1.453
C5-O7: 1.405
O7-C8: 1.433
C8-N9: 1.430
N9-N10: 1.429
N9-C11: 1.451
C11-C12: 1.536
C12-C13: 1.539
C13-N14: 1.450
N14-C15: 1.424
C15-S16: 1.871
S16-C17: 1.822
C17-C18: 1.525
C18-C19: 1.514
C19-Cl20: 1.796
C13-C21: 1.542
C21-C11: 1.540
C19-C15: 1.523

angle: value (degrees)
C1-N2-C3: 110.4
C1-N2-C4: 112.3
C3-N2-C4: 109.7
N2-C4-C5: 113.9
C4-C5-N6: 107.9
C4-C5-O7: 113.8
N6-C5-O7: 110.3
C5-O7-C8: 115.5
O7-C8-N9: 109.6
C8-N9-N10: 113.0
C8-N9-C11: 112.4
N10-N9-C11: 108.3
N9-C11-C12: 116.7
N9-C11-C21: 116.3

**CN(C)C[C@@H](O[C@@H]1CCc2nsnc2O1)OC(F)(F)F**

bond: length (Å)
C1-N2: 1.453
N2-C3: 1.455
N2-C4: 1.452
C4-C5: 1.512
C5-O6: 1.388
O6-C7: 1.407
C7-C8: 1.514
C8-C9: 1.529
C9-C10: 1.493
C10:N11: 1.317
N11:S12: 1.634
S12:N13: 1.632
N13:C14: 1.308
C14-O15: 1.353
C5-O16: 1.448
O16-C17: 1.337
C17-F18: 1.320
C17-F19: 1.339
C17-F20: 1.340
O15-C7: 1.424
C14:C10: 1.428

angle: value (degrees)
C1-N2-C3: 109.9
C1-N2-C4: 111.5
C3-N2-C4: 112.5
N2-C4-C5: 111.0
C4-C5-O6: 109.8
C4-C5-O16: 108.8
O6-C5-O16: 107.0
C5-O6-C7: 114.6
O6-C7-C8: 107.2
O6-C7-O15: 109.7
C8-C7-O15: 112.3
C7-C8-C9: 110.7
C8-C9-C10: 108.2
C9-C10-N11: 125.5